# Conformers, computed (gas phase, atoms numbered as in the SMILES, hydrogens last, machine-learned potential, ±0.4 kJ/mol)

## C=C[C@H](CC#N)OC(=O)CCl

| conformer | shape | ΔE (kJ/mol) |
| --- | --- | --- |
| 1 | C1-C2-C3-C4 -116°; C2-C3-C4-C5 -59°; C2-C3-O7-C8 -160°; C3-O7-C8-O9 0°; O7-C8-C10-Cl11 -178° | 0.0 |
| 2 | C1-C2-C3-C4 114°; C2-C3-C4-C5 177°; C2-C3-O7-C8 -91°; C3-O7-C8-O9 -2°; O7-C8-C10-Cl11 -68° | 0.9 |
| 3 | C1-C2-C3-C4 -125°; C2-C3-C4-C5 179°; C2-C3-O7-C8 -85°; C3-O7-C8-O9 -4°; O7-C8-C10-Cl11 -69° | 1.2 |
| 4 | C1-C2-C3-C4 -116°; C2-C3-C4-C5 -60°; C2-C3-O7-C8 -160°; C3-O7-C8-O9 -3°; O7-C8-C10-Cl11 -77° | 1.4 |
| 5 | C1-C2-C3-C4 -111°; C2-C3-C4-C5 64°; C2-C3-O7-C8 -157°; C3-O7-C8-O9 -2°; O7-C8-C10-Cl11 -179° | 3.2 |

## C=C[C@H](CC#N)OC(=O)CP(C)C

| conformer | shape | ΔE (kJ/mol) |
| --- | --- | --- |
| 1 | C1-C2-C3-C4 -115°; C2-C3-C4-C5 -57°; C2-C3-O7-C8 -156°; C3-O7-C8-O9 -3°; O7-C8-C10-P11 102° | 0.0 |
| 2 | C1-C2-C3-C4 -116°; C2-C3-C4-C5 -59°; C2-C3-O7-C8 -161°; C3-O7-C8-O9 -3°; O7-C8-C10-P11 82° | 0.2 |
| 3 | C1-C2-C3-C4 -118°; C2-C3-C4-C5 -57°; C2-C3-O7-C8 -157°; C3-O7-C8-O9 -3°; O7-C8-C10-P11 -96° | 0.7 |
| 4 | C1-C2-C3-C4 -127°; C2-C3-C4-C5 -58°; C2-C3-O7-C8 -84°; C3-O7-C8-O9 -2°; O7-C8-C10-P11 -97° | 1.1 |
| 5 | C1-C2-C3-C4 118°; C2-C3-C4-C5 -63°; C2-C3-O7-C8 -161°; C3-O7-C8-O9 -3°; O7-C8-C10-P11 81° | 1.2 |